Computed geometry and vibrations of O=C[C@H]1O[C@@H]1C1CCC1, C7H10O2 (gas phase, Å, at the energy minimum)

Frequencies (harmonic, cm-1): 69, 87, 129, 150, 229, 278, 319, 428, 526, 572, 663, 760, 792, 844, 890, 914, 942, 960, 984, 1005, 1034, 1087, 1116, 1134, 1154, 1175, 1210, 1240, 1257, 1260, 1265, 1280, 1285, 1321, 1385, 1402, 1479, 1483, 1492, 1519, 1782, 2943, 3062, 3066, 3069, 3073, 3111, 3123, 3129, 3141, 3168
Zero-point energy: 417 kJ/mol
Entropy at 298.15 K (vibrations below 60 cm^-1 counted as 60): 385.3 J/(mol K)
Rotational constants (GHz): 5.093, 0.796, 0.761

19
C7H10O2
H 0.90 -1.83 0.72
H -1.69 -1.52 -0.42
H -0.89 1.99 0.54
O 3.49 -2.34 0.46
H -1.17 2.31 -1.19
C 1.06 0.22 -0.09
C 1.56 -0.98 0.61
H -3.12 0.89 0.50
H -2.92 0.51 -1.22
C -1.45 -0.55 0.01
H 3.64 -0.34 0.74
O 1.17 0.20 1.32
C -2.40 0.63 -0.27
C 3.02 -1.24 0.60
C -0.32 0.27 -0.67
H 1.80 0.86 -0.57
H -1.25 -0.65 1.07
H -0.27 0.05 -1.73
C -1.16 1.54 -0.41